**Electron affinities of radicals, calculated (gas phase, 298.15 K, machine-learned potential, ±0.6 kcal/mol)**

radical: anion | electron affinity (kcal/mol)
C[Si](C)(C)COC1CC[N]CC1N: C[Si](C)(C)COC1CC[N-]CC1N | 23.7
C[Si](C)(C)COC1CCNCC1[NH]: C[Si](C)(C)COC1CCNCC1[NH-] | 28.2
C#CC1[N]C1C(=C)C: C#CC1[N-]C1C(=C)C | 35.2
c1coc(C2[N]C2c2ccco2)c1: c1coc(C2[N-]C2c2ccco2)c1 | 39.0
[CH2]C(=O)Nc1cccc(NC[N+](=O)[O-])c1: [CH2-]C(=O)Nc1cccc(NC[N+](=O)[O-])c1 | 48.5
CC(=O)c1ncccc1C[O]: CC(=O)c1ncccc1C[O-] | 53.1
[CH2]C(=O)c1ncccc1CO: [CH2-]C(=O)c1ncccc1CO | 57.2
CC(=O)Nc1cccc([N]C[N+](=O)[O-])c1: CC(=O)Nc1cccc([N-]C[N+](=O)[O-])c1 | 62.3
N#C[CH]C=CC(=O)C[SiH3]: N#C[CH-]C=CC(=O)C[SiH3] | 63.9
C=CC1=N[N]C(SC)=C1: C=Cc1cc(SC)[n-]n1 | 64.4
N#CCC=CC(=O)[CH][SiH3]: N#CCC=CC(=O)[CH-][SiH3] | 66.1
CC(=O)[N]c1cccc(NC[N+](=O)[O-])c1: CC(=O)[N-]c1cccc(NC[N+](=O)[O-])c1 | 66.4
[NH]C(=O)c1cc(-c2ccccc2)[nH]n1: [NH-]C(=O)c1cc(-c2ccccc2)[nH]n1 | 67.0
[C]#CC1NC1C(=C)C: [C-]#CC1NC1C(=C)C | 73.5
NC(=O)C1=N[N]C(c2ccccc2)=C1: NC(=O)c1cc(-c2ccccc2)[n-]n1 | 78.6